Deprotonation enthalpies, computed (gas phase, 298.15 K, from a machine-learned potential, ±0.02 eV)

**CC1CCNC1**

ion formed: atom | deprotonation enthalpy (eV)
- CC1CC[N-]C1: N | 16.910

**CCC1CCN(C(=O)O)C1**

- CCC1CCN(C(=O)[O-])C1: O | 15.109

**CCC1CCN(C(C)=O)C1**

- [CH2-]C(=O)N1CCC(CC)C1: C | 16.391

**CCC1CCN(CN)C1**

- CCC1CCN(C[NH-])C1: N | 16.992